## Reaction thermochemistry (calculated, gas phase, 298.15 K, ±2 kJ/mol)

reaction: reaction enthalpy (kJ/mol), Gibbs energy of reaction (kJ/mol), log10 K
C#CC(O)CC=NO + O (water) -> C#CC(O)CC=O + NO (hydroxylamine): 53, 47, -8.3
C#CC(O)(Cl)CC=O + Cl (hydrogen chloride) -> C#CC(O)CC=O + ClCl (chlorine): 125, 122, -21.3
C#CC(O)CC(=O)O + O (water) -> C#CC(O)CC=O + OO (hydrogen peroxide): 372, 366, -64.2
C#CC(O)CCO -> C#CC(O)CC=O + [H][H] (hydrogen): 74, 37, -6.6
C=CC(O)CC=O -> C#CC(O)CC=O + [H][H] (hydrogen): 182, 144, -25.2
C#CC(O)CC(O)C#N -> C#CC(O)CC=O + C#N (hydrogen cyanide): 62, 15, -2.7
C#CC(C)O + CC=O (acetaldehyde) -> C#CC(O)CC=O + C (methane): -10, 1, -0.1
C#CC(O)CC(O)O -> C#CC(O)CC=O + O (water): 37, -11, 1.9